## Bond dissociation enthalpies of COC(=O)c1ncc(N)cn1 (computed, isolated molecules, 298.15 K, from a machine-learned potential, ±0.5 kcal/mol)

| bond | radicals formed | bond dissociation enthalpy (kcal/mol) |
| --- | --- | --- |
| C-O | methyl radical, [CH3] + Nc1cnc(C([O])=O)nc1 | 85.4 |
| C-O | methoxy radical, C[O] + Nc1cnc([C]=O)nc1 | 99.3 |
| C-C | CO[C]=O + Nc1cn[c]nc1 | 99.7 |
| C-N | COC(=O)c1nc[c]cn1 + amino radical, [NH2] | 106.6 |
| C-H | [CH2]OC(=O)c1ncc(N)cn1 + hydrogen atom, [H] | 98.9 |
| C-H | COC(=O)c1n[c]c(N)cn1 + hydrogen atom, [H] | 105.5 |
| N-H | COC(=O)c1ncc([NH])cn1 + hydrogen atom, [H] | 93.1 |